Heats of reaction, computed (isolated molecules, 298.15 K, machine-learned potential, ±2 kJ/mol)

reaction: reaction enthalpy (kJ/mol)
O=S(=O)(O)OCCO + ClCl (chlorine) ⇌ O=S(=O)(O)OC(Cl)CO + Cl (hydrogen chloride): -112.6
O=S(=O)(O)OCCO + C (methane) ⇌ CCOS(=O)(=O)O + CO (methanol): 37.1
O=S(=O)(O)OCCO ⇌ C=COS(=O)(=O)O + O (water): 59.0
O=S(=O)(O)OCCO + ClCl (chlorine) ⇌ O=S(=O)(O)OCC(O)Cl + Cl (hydrogen chloride): -118.5